Relaxed molecules: computed positions (Å); atoms in no particular order

atom,x (Å),y (Å),z (Å)
C1,-0.943,-0.251,0.311
H2,-0.856,1.740,0.612
H3,-0.358,-0.514,3.145
H4,0.800,1.476,-1.044
H5,-1.592,-1.087,0.540
C6,0.077,1.035,-1.736
O7,1.401,-1.397,0.248
C8,0.305,-1.174,2.592
N9,-1.559,1.076,0.292
O10,1.209,0.864,1.261
H11,1.281,0.364,-3.243
S12,0.661,-0.444,1.026
H13,-0.140,-2.152,2.437
N14,0.620,-0.021,-2.583
H15,1.123,-0.689,-2.012
C16,-1.095,0.481,-0.969
H17,-1.901,0.127,-1.599
H18,1.262,-1.267,3.099
H19,-0.294,1.833,-2.377

Bonds of each atom but hydrogen, with their lengths:
C1: H5 1.083, N9 1.463, S12 1.767, C16 1.482
C6: H4 1.094, N14 1.459, C16 1.506, H19 1.089
O7: S12 1.436
C8: H3 1.087, S12 1.764, H13 1.086, H18 1.087
N9: C1 1.463, H2 1.019, C16 1.470
O10: S12 1.437
S12: C1 1.767, O7 1.436, C8 1.764, O10 1.437
N14: C6 1.459, H11 1.010, H15 1.013
C16: C1 1.482, C6 1.506, N9 1.470, H17 1.083

Double bonds: O7=S12, O10=S12

SMILES: CS(=O)(=O)[C@H]1N[C@H]1CN

Atoms in the order of the SMILES: C8, S12, O7, O10, C1, N9, C16, C6, N14

atom,x (Å),y (Å),z (Å)
N1,-0.755,0.099,0.372
H2,0.881,-0.953,2.291
C3,-1.276,0.664,-0.816
F4,1.105,-0.868,-1.642
H5,-0.949,1.696,-0.902
C6,1.124,0.014,1.883
C7,0.393,0.604,0.917
H8,-2.145,-1.435,0.267
O9,-0.929,-0.048,-2.030
H10,0.698,1.566,0.526
C11,0.363,-0.046,-2.390
H12,-0.473,-1.988,0.454
H13,-2.360,0.606,-0.824
F14,0.448,-0.447,-3.644
H15,-1.334,-1.273,1.832
C16,-1.196,-1.227,0.753
N17,3.211,1.195,2.841
C18,2.272,0.672,2.405
F19,0.920,1.168,-2.294

Bonds of each atom but hydrogen, with their lengths:
N1: C3 1.415, C7 1.367, C16 1.448
C3: N1 1.415, H5 1.086, O9 1.450, H13 1.086
F4: C11 1.336
C6: H2 1.077, C7 1.347, C18 1.422
C7: N1 1.367, C6 1.347, H10 1.082
O9: C3 1.450, C11 1.341
C11: F4 1.336, O9 1.341, F14 1.319, F19 1.339
F14: C11 1.319
C16: N1 1.448, H8 1.086, H12 1.091, H15 1.089
N17: C18 1.160
C18: C6 1.422, N17 1.160
F19: C11 1.339

Double bond: C6=C7
Triple bond: N17#C18

SMILES: CN(/C=C/C#N)COC(F)(F)F

Atoms in the order of the SMILES: C16, N1, C7, C6, C18, N17, C3, O9, C11, F19, F14, F4

atom,x (Å),y (Å),z (Å)
C1,1.379,-0.804,1.351
C2,2.357,0.075,0.890
O3,-0.678,-3.150,-0.542
C4,0.640,-0.445,2.478
C5,-0.581,-0.823,-0.826
H6,-3.082,0.236,-2.893
H7,1.937,-2.376,0.008
C8,1.089,-2.091,0.635
C9,-0.128,-2.065,-0.279
O10,-2.306,-1.897,-2.008
H11,3.357,1.963,1.171
H12,-0.082,0.095,-0.560
H13,-2.958,2.406,-1.673
C14,-1.255,1.501,-2.765
C15,-1.658,-0.797,-1.672
H16,-0.123,-1.116,2.851
H17,-1.840,-2.641,-1.530
H18,0.928,-2.909,1.337
H19,-1.647,1.731,-0.598
C20,-2.203,0.418,-2.295
H21,2.942,-0.188,0.018
C22,2.596,1.286,1.530
H23,-1.508,1.997,-3.689
C24,0.865,0.759,3.132
C25,-2.113,1.742,-1.571
C26,1.844,1.618,2.647
Cl27,2.136,3.119,3.457
H28,0.295,1.033,4.007
H29,-0.204,1.320,-2.608

Bonds of each atom but hydrogen, with their lengths:
C1: C2 1.393, C4 1.395, C8 1.501
C2: C1 1.393, H21 1.082, C22 1.390
O3: C9 1.245
C4: C1 1.395, H16 1.082, C24 1.389
C5: C9 1.431, H12 1.078, C15 1.370
C8: C1 1.501, H7 1.092, C9 1.522, H18 1.090
C9: O3 1.245, C5 1.431, C8 1.522
O10: C15 1.320, H17 1.000
C14: C20 1.514, H23 1.079, C25 1.490, H29 1.078
C15: C5 1.370, O10 1.320, C20 1.470
C20: H6 1.079, C14 1.514, C15 1.470, C25 1.512
C22: C2 1.390, H11 1.080, C26 1.387
C24: C4 1.389, C26 1.390, H28 1.080
C25: H13 1.080, C14 1.490, H19 1.079, C20 1.512
C26: C22 1.387, C24 1.390, Cl27 1.730
Cl27: C26 1.730

Double bonds: O3=C9, C5=C15
Aromatic bonds: C1:C2, C1:C4, C2:C22, C4:C24, C22:C26, C24:C26

SMILES: O=C(/C=C(\O)C1CC1)Cc1ccc(Cl)cc1

Atoms in the order of the SMILES: O3, C9, C5, C15, O10, C20, C14, C25, C8, C1, C2, C22, C26, Cl27, C24, C4

atom,x (Å),y (Å),z (Å)
H1,2.956,3.120,2.843
H2,0.282,2.070,1.778
H3,-2.661,-1.372,-3.024
H4,-1.679,-2.897,0.249
S5,1.019,4.245,3.645
H6,3.251,1.264,1.328
C7,-0.014,-1.022,-0.861
H8,2.478,-0.418,-0.145
H9,-0.979,-1.823,-3.301
C10,0.358,-0.054,-0.010
H11,-0.416,0.555,0.444
C12,2.181,1.177,1.172
C13,-1.632,-1.149,-2.743
H14,-1.143,-3.478,-1.330
H15,-0.211,3.885,3.262
C16,-1.792,-2.759,-0.826
H17,-2.081,-0.637,-0.710
C18,1.740,0.217,0.331
H19,-1.403,-0.130,-3.049
H20,-2.823,-2.989,-1.099
C21,-1.428,-1.334,-1.241
C22,1.883,3.050,2.710
H23,0.755,-1.639,-1.323
C24,1.358,2.119,1.897

Bonds of each atom but hydrogen, with their lengths:
S5: H15 1.338, C22 1.746
C7: C10 1.341, C21 1.497, H23 1.089
C10: C7 1.341, H11 1.084, C18 1.449
C12: H6 1.085, C18 1.350, C24 1.446
C13: H3 1.090, H9 1.092, H19 1.088, C21 1.527
C16: H4 1.090, H14 1.092, H20 1.091, C21 1.528
C18: H8 1.084, C10 1.449, C12 1.350
C21: C7 1.497, C13 1.527, C16 1.528, H17 1.093
C22: H1 1.083, S5 1.746, C24 1.343
C24: H2 1.084, C12 1.446, C22 1.343

Double bonds: C7=C10, C12=C18, C22=C24

SMILES: CC(C)/C=C/C=C\C=C\S

Atoms in the order of the SMILES: C16, C21, C13, C7, C10, C18, C12, C24, C22, S5

atom,x (Å),y (Å),z (Å)
H1,-0.777,-3.367,1.960
S2,0.861,-3.454,-0.265
H3,-1.610,1.821,1.318
C4,-0.115,-2.515,2.042
H5,0.170,-3.002,-2.456
H6,2.801,-1.593,1.008
H7,-1.036,2.933,-2.229
C8,1.802,-1.175,1.135
H9,-1.326,4.352,-1.201
H10,-2.142,1.410,-0.326
H11,-0.171,-1.878,2.915
H12,0.889,-1.542,-1.699
O13,1.669,-0.212,0.098
C14,0.773,-2.268,1.081
H15,0.321,3.934,-1.682
C16,-1.745,2.213,0.311
N17,-0.493,2.737,-0.182
H18,-0.775,-2.059,-1.267
H19,-2.475,3.019,0.350
C20,0.557,1.824,-0.239
C21,-0.645,3.525,-1.392
H22,-0.331,0.083,0.648
O23,-0.182,-4.474,-0.015
H24,1.472,2.204,-0.674
C25,0.535,0.563,0.211
C26,0.220,-2.387,-1.560
H27,1.748,-0.687,2.112

Bonds of each atom but hydrogen, with their lengths:
S2: C14 1.796, O23 1.480, C26 1.796
C4: H1 1.082, H11 1.082, C14 1.332
C8: H6 1.090, O13 1.421, C14 1.502, H27 1.093
O13: C8 1.421, C25 1.378
C14: S2 1.796, C4 1.332, C8 1.502
C16: H3 1.089, H10 1.099, N17 1.444, H19 1.088
N17: C16 1.444, C20 1.393, C21 1.452
C20: N17 1.393, H24 1.082, C25 1.339
C21: H7 1.097, H9 1.088, H15 1.088, N17 1.452
O23: S2 1.480
C25: O13 1.378, C20 1.339, H22 1.082
C26: S2 1.796, H5 1.088, H12 1.087, H18 1.088

Double bonds: S2=O23, C4=C14, C20=C25

SMILES: C=C(CO/C=C/N(C)C)[S@](C)=O

Atoms in the order of the SMILES: C4, C14, C8, O13, C25, C20, N17, C21, C16, S2, C26, O23

atom,x (Å),y (Å),z (Å)
C1,-1.388,-0.033,0.269
H2,2.466,-2.594,1.215
C3,-1.108,1.027,-0.516
N4,0.557,2.330,-1.740
H5,0.426,4.268,-1.568
C6,0.430,-3.298,1.355
C7,0.898,-1.130,0.689
H8,0.690,0.339,-1.562
S9,-1.123,-2.637,1.097
H10,0.540,-4.319,1.678
H11,-1.884,1.771,-0.655
C12,0.114,1.211,-1.283
C13,-0.477,-1.108,0.625
H14,-2.387,-0.104,0.683
H15,1.510,-0.266,0.483
N16,-0.157,3.463,-1.407
H17,-0.514,3.464,-0.460
C18,1.414,-2.383,1.102

Bonds of each atom but hydrogen, with their lengths:
C1: C3 1.348, C13 1.453, H14 1.084
C3: C1 1.348, H11 1.084, C12 1.454
N4: C12 1.287, N16 1.380
C6: S9 1.707, H10 1.077, C18 1.367
C7: C13 1.377, H15 1.079, C18 1.417
S9: C6 1.707, C13 1.726
C12: C3 1.454, N4 1.287, H8 1.082
C13: C1 1.453, C7 1.377, S9 1.726
N16: N4 1.380, H5 1.007, H17 1.012
C18: H2 1.079, C6 1.367, C7 1.417

Double bonds: C1=C3, N4=C12
Aromatic bonds: C6:S9, C6:C18, C7:C13, C7:C18, S9:C13

SMILES: N/N=C\C=C/c1cccs1

Atoms in the order of the SMILES: N16, N4, C12, C3, C1, C13, C7, C18, C6, S9